## Bond strengths, calculated (isolated molecules, 298.15 K, some bonds left out, ±2 kJ/mol)

### O=C(NCF)NCCO

| bond | radicals formed | bond dissociation enthalpy (kJ/mol) |
| --- | --- | --- |
| C-N | O=[C]NCCO + [NH]CF | 397 |
| C-N | [NH]C(=O)NCCO + [CH2]F | 408 |
| C-F | [CH2]NC(=O)NCCO + fluorine atom ([F]) | 462 |
| C-N | O=[C]NCF + [NH]CCO | 402 |
| C-N | [NH]C(=O)NCF + [CH2]CO | 396 |
| C-C | [CH2]NC(=O)NCF + [CH2]O | 348 |
| C-O | [CH2]CNC(=O)NCF + hydroxyl radical ([OH]) | 405 |
| N-H | O=C([N]CF)NCCO + hydrogen atom ([H]) | 439 |
| C-H | O=C(N[CH]F)NCCO + hydrogen atom ([H]) | 420 |
| N-H | O=C([N]CCO)NCF + hydrogen atom ([H]) | 440 |
| C-H | O=C(N[CH]CO)NCF + hydrogen atom ([H]) | 393 |
| C-H | O=C(NCF)NC[CH]O + hydrogen atom ([H]) | 386 |
| O-H | [O]CCNC(=O)NCF + hydrogen atom ([H]) | 448 |

### NC1COC1(O)OCF

| bond | radicals formed | bond dissociation enthalpy (kJ/mol) |
| --- | --- | --- |
| C-N | amino radical ([NH2]) + OC1(OCF)[CH]CO1 | 389 |
| C-O | NC1CO[C]1OCF + hydroxyl radical ([OH]) | 446 |
| C-O | NC1CO[C]1O + [O]CF | 393 |
| C-F | [CH2]OC1(O)OCC1N + fluorine atom ([F]) | 486 |
| N-H | [NH]C1COC1(O)OCF + hydrogen atom ([H]) | 426 |
| C-H | N[C]1COC1(O)OCF + hydrogen atom ([H]) | 410 |
| C-H | NC1[CH]OC1(O)OCF + hydrogen atom ([H]) | 409 |
| C-H | NC1COC1(O)O[CH]F + hydrogen atom ([H]) | 426 |

### C=CCSCC(F)(F)F

| bond | radicals formed | bond dissociation enthalpy (kJ/mol) |
| --- | --- | --- |
| C-C | vinyl radical ([CH]=C) + [CH2]SCC(F)(F)F | 402 |
| C-S | allyl radical ([CH2]C=C) + FC(F)(F)C[S] | 259 |
| C-S | C=CC[S] + [CH2]C(F)(F)F | 321 |
| C-C | [CH2]SCC=C + F[C](F)F | 387 |
| C-F | C=CCSC[C](F)F + fluorine atom ([F]) | 528 |
| C-H | [CH]=CCSCC(F)(F)F + hydrogen atom ([H]) | 468 |
| C-H | C=[C]CSCC(F)(F)F + hydrogen atom ([H]) | 458 |
| C-H | C=C[CH]SCC(F)(F)F + hydrogen atom ([H]) | 352 |
| C-H | C=CCS[CH]C(F)(F)F + hydrogen atom ([H]) | 399 |

### CC(C)C(C(O)Oc1nc(N)n[nH]1)C(O)c1ccc2onnc2c1

| bond | radicals formed | bond dissociation enthalpy (kJ/mol) |
| --- | --- | --- |
| C-C | methyl radical ([CH3]) + C[CH]C(C(O)Oc1nc(N)n[nH]1)C(O)c1ccc2onnc2c1 | 360 |
| C-C | isopropyl radical (C[CH]C) + Nc1n[nH]c(OC(O)[CH]C(O)c2ccc3onnc3c2)n1 | 361 |
| C-C | CC(C)[CH]C(O)c1ccc2onnc2c1 + Nc1n[nH]c(O[CH]O)n1 | 370 |
| C-O | CC(C)C([CH]Oc1nc(N)n[nH]1)C(O)c1ccc2onnc2c1 + hydroxyl radical ([OH]) | 428 |
| C-O | CC(C)C([CH]O)C(O)c1ccc2onnc2c1 + Nc1n[nH]c([O])n1 | 255 |
| C-O | CC(C)C(C([O])O)C(O)c1ccc2onnc2c1 + Nc1n[c][nH]n1 | 469 |
| C-N | CC(C)C(C(O)Oc1n[c]n[nH]1)C(O)c1ccc2onnc2c1 + amino radical ([NH2]) | 478 |
| C-C | CC(C)[CH]C(O)Oc1nc(N)n[nH]1 + O[CH]c1ccc2onnc2c1 | 310 |
| C-O | CC(C)C([CH]c1ccc2onnc2c1)C(O)Oc1nc(N)n[nH]1 + hydroxyl radical ([OH]) | 354 |
| C-C | CC(C)C([CH]O)C(O)Oc1nc(N)n[nH]1 + [c]1ccc2onnc2c1 | 410 |
| C-H | [CH2]C(C)C(C(O)Oc1nc(N)n[nH]1)C(O)c1ccc2onnc2c1 + hydrogen atom ([H]) | 426 |
| C-H | C[C](C)C(C(O)Oc1nc(N)n[nH]1)C(O)c1ccc2onnc2c1 + hydrogen atom ([H]) | 394 |
| C-H | CC(C)[C](C(O)Oc1nc(N)n[nH]1)C(O)c1ccc2onnc2c1 + hydrogen atom ([H]) | 404 |
| C-H | CC(C)C([C](O)Oc1nc(N)n[nH]1)C(O)c1ccc2onnc2c1 + hydrogen atom ([H]) | 408 |
| O-H | CC(C)C(C([O])Oc1nc(N)n[nH]1)C(O)c1ccc2onnc2c1 + hydrogen atom ([H]) | 448 |
| N-H | CC(C)C(C(O)Oc1nc([NH])n[nH]1)C(O)c1ccc2onnc2c1 + hydrogen atom ([H]) | 393 |
| N-H | CC(C)C(C(O)OC1=NC(N)=N[N]1)C(O)c1ccc2onnc2c1 + hydrogen atom ([H]) | 369 |
| C-H | CC(C)C([C](O)c1ccc2onnc2c1)C(O)Oc1nc(N)n[nH]1 + hydrogen atom ([H]) | 339 |
| O-H | CC(C)C(C(O)Oc1nc(N)n[nH]1)C([O])c1ccc2onnc2c1 + hydrogen atom ([H]) | 441 |
| C-H | CC(C)C(C(O)Oc1nc(N)n[nH]1)C(O)c1[c]cc2onnc2c1 + hydrogen atom ([H]) | 473 |
| C-H | CC(C)C(C(O)Oc1nc(N)n[nH]1)C(O)c1c[c]c2onnc2c1 + hydrogen atom ([H]) | 484 |
| C-H | CC(C)C(C(O)Oc1nc(N)n[nH]1)C(O)c1[c]c2nnoc2cc1 + hydrogen atom ([H]) | 483 |

### CC(=O)Nc1cncnc1

| bond | radicals formed | bond dissociation enthalpy (kJ/mol) |
| --- | --- | --- |
| C-C | methyl radical ([CH3]) + O=[C]Nc1cncnc1 | 373 |
| C-N | acetyl radical (C[C]=O) + [NH]c1cncnc1 | 350 |
| C-N | CC([NH])=O + [c]1cncnc1 | 459 |
| C-H | [CH2]C(=O)Nc1cncnc1 + hydrogen atom ([H]) | 410 |
| N-H | CC(=O)[N]c1cncnc1 + hydrogen atom ([H]) | 410 |
| C-H | CC(=O)Nc1[c]ncnc1 + hydrogen atom ([H]) | 440 |
| C-H | CC(=O)Nc1cn[c]nc1 + hydrogen atom ([H]) | 460 |

### C[Si](C)(C)C[Si](C)(C)N(N)c1ccc(S(=O)(=O)NC2CC2)[nH]1

| bond | radicals formed | bond dissociation enthalpy (kJ/mol) |
| --- | --- | --- |
| C-Si | methyl radical ([CH3]) + C[Si](C)C[Si](C)(C)N(N)c1ccc(S(=O)(=O)NC2CC2)[nH]1 | 392 |
| C-Si | C[Si](C)C + [CH2][Si](C)(C)N(N)c1ccc(S(=O)(=O)NC2CC2)[nH]1 | 402 |
| C-Si | [CH2][Si](C)(C)C + C[Si](C)N(N)c1ccc(S(=O)(=O)NC2CC2)[nH]1 | 398 |
| C-Si | C[Si](C[Si](C)(C)C)N(N)c1ccc(S(=O)(=O)NC2CC2)[nH]1 + methyl radical ([CH3]) | 392 |
| N-Si | C[Si](C)C[Si](C)(C)C + N[N]c1ccc(S(=O)(=O)NC2CC2)[nH]1 | 334 |
| N-N | C[Si](C)(C)C[Si](C)(C)[N]c1ccc(S(=O)(=O)NC2CC2)[nH]1 + amino radical ([NH2]) | 193 |
| C-N | C[Si](C)(C)C[Si](C)(C)[N]N + O=S(=O)(NC1CC1)c1cc[c][nH]1 | 403 |
| C-S | C[Si](C)(C)C[Si](C)(C)N(N)c1cc[c][nH]1 + O=[S](=O)NC1CC1 | 397 |
| N-S | C[Si](C)(C)C[Si](C)(C)N(N)c1ccc([S](=O)=O)[nH]1 + [NH]C1CC1 | 290 |
| C-N | C[Si](C)(C)C[Si](C)(C)N(N)c1ccc(S([NH])(=O)=O)[nH]1 + [CH]1CC1 | 397 |
| C-H | [CH2][Si](C)(C)C[Si](C)(C)N(N)c1ccc(S(=O)(=O)NC2CC2)[nH]1 + hydrogen atom ([H]) | 423 |
| C-H | C[Si](C)(C)[CH][Si](C)(C)N(N)c1ccc(S(=O)(=O)NC2CC2)[nH]1 + hydrogen atom ([H]) | 411 |
| C-H | [CH2][Si](C)(C[Si](C)(C)C)N(N)c1ccc(S(=O)(=O)NC2CC2)[nH]1 + hydrogen atom ([H]) | 423 |
| N-H | C[Si](C)(C)C[Si](C)(C)N([NH])c1ccc(S(=O)(=O)NC2CC2)[nH]1 + hydrogen atom ([H]) | 333 |
| C-H | C[Si](C)(C)C[Si](C)(C)N(N)c1[c]cc(S(=O)(=O)NC2CC2)[nH]1 + hydrogen atom ([H]) | 497 |
| C-H | C[Si](C)(C)C[Si](C)(C)N(N)c1c[c]c(S(=O)(=O)NC2CC2)[nH]1 + hydrogen atom ([H]) | 502 |
| N-H | C[Si](C)(C)C[Si](C)(C)N(N)c1ccc(S(=O)(=O)[N]C2CC2)[nH]1 + hydrogen atom ([H]) | 399 |
| C-H | C[Si](C)(C)C[Si](C)(C)N(N)c1ccc(S(=O)(=O)N[C]2CC2)[nH]1 + hydrogen atom ([H]) | 429 |
| C-H | C[Si](C)(C)C[Si](C)(C)N(N)c1ccc(S(=O)(=O)NC2[CH]C2)[nH]1 + hydrogen atom ([H]) | 465 |
| N-H | C[Si](C)(C)C[Si](C)(C)N(N)C1=CC=C(S(=O)(=O)NC2CC2)[N]1 + hydrogen atom ([H]) | 335 |